Enthalpies of isomers of C7H18O2P2, computed (isolated molecules, 298.15 K, machine-learned potential, ±2 kJ/mol)

| isomer | ΔH relative to the lowest isomer listed (kJ/mol) |
| --- | --- |
| CP(C)C[C@H](O)[C@@H](O)P(C)C | 0 |
| CP(C)COCOCP(C)C | 75 |